Bonds broken and formed (calculated, gas phase, 298.15 K, bond dissociation enthalpies in kcal/mol, ±0.4 kcal/mol)

FCCS + Cl -> FCCl + CS; broken C-C in FCCS 85.7, Cl-H in Cl 103.0; formed C-Cl in FCCl 84.9, C-H in CS 94.8; ΔH 188.7 - 179.7 = 9.0 kcal/mol

N#Cc1ccc(CS)cc1 + ClCl -> N#Cc1ccc(CS)cc1Cl + Cl; broken C-H in N#Cc1ccc(CS)cc1 114.5, Cl-Cl in ClCl 57.8; formed C-Cl in N#Cc1ccc(CS)cc1Cl 96.6, H-Cl in Cl 103.0; ΔH 172.3 - 199.6 = -27.3 kcal/mol

SCC1CCC1 + N -> NS + CC1CCC1; broken S-C in SCC1CCC1 74.5, N-H in N 107.2; formed S-N in NS 66.6, C-H in CC1CCC1 100.5; ΔH 181.7 - 167.1 = 14.6 kcal/mol